# Enthalpies of homolysis of O=C(O)COC(=O)C(O)C(=O)O (computed, isolated molecules, 298.15 K, some bonds left out, from a machine-learned potential, ±0.02 eV)

bond: radicals formed; enthalpy of homolysis (eV)
- C-O: O=[C]COC(=O)C(O)C(=O)O + [OH] (hydroxyl radical); 4.752
- C-C: O=[C]O + [CH2]OC(=O)C(O)C(=O)O; 3.919
- C-O: [CH2]C(=O)O + [O]C(=O)C(O)C(=O)O; 3.698
- C-O: [O]CC(=O)O + O=[C]C(O)C(=O)O; 4.396
- C-C: O=[C]OCC(=O)O + O=C(O)[CH]O; 3.287
- C-O: O=C(O)[CH]C(=O)OCC(=O)O + [OH] (hydroxyl radical); 3.758
- C-C: O=C(O)COC(=O)[CH]O + O=[C]O; 3.194
- C-O: O=[C]C(O)C(=O)OCC(=O)O + [OH] (hydroxyl radical); 4.754
- O-H: [O]C(=O)COC(=O)C(O)C(=O)O + [H] (hydrogen atom); 4.875
- C-H: O=C(O)[CH]OC(=O)C(O)C(=O)O + [H] (hydrogen atom); 4.122
- C-H: O=C(O)COC(=O)[C](O)C(=O)O + [H] (hydrogen atom); 3.365
- O-H: [O]C(C(=O)O)C(=O)OCC(=O)O + [H] (hydrogen atom); 4.903